**Tautomers (computed, gas phase, 298.15 K, from a machine-learned potential, ±0.5 kcal/mol)**

tautomer A	tautomer B	ΔH (A to B) (kcal/mol)	ΔG (A to B) (kcal/mol)
C=C(O)OC(CC1CC1)C(O)=NCC(C)C	CC(=O)OC(CC1CC1)C(=O)NCC(C)C	-42.5	-43.3
CC(=O)OC(CC1CC1)C(O)=NCC(C)C	CC(=O)OC(CC1CC1)C(=O)NCC(C)C	-17.1	-17.0
C=C(O)OC(CC1CC1)=C(O)NCC(C)C	CC(=O)OC(CC1CC1)C(=O)NCC(C)C	-55.1	-55.5
CC(=O)OC(CC1CC1)=C(O)NCC(C)C	CC(=O)OC(CC1CC1)C(=O)NCC(C)C	-29.6	-29.8
CC(O)=C1CC(CO)C(=O)O1	CC(=O)C1CC(CO)C(=O)O1	-8.2	-8.6
C=C(O)C1CC(CO)C(=O)O1	CC(=O)C1CC(CO)C(=O)O1	-10.4	-11.1
CC(=O)C1CC(CO)=C(O)O1	CC(=O)C1CC(CO)C(=O)O1	-23.3	-22.9
C=C(O)C1CC(CO)=C(O)O1	CC(=O)C1CC(CO)C(=O)O1	-34.6	-34.4
C=CC1=CC=CC(=S)C1C=C	C=Cc1cccc(S)c1C=C	-23.2	-23.3